Electron affinities of radicals (computed, gas phase, 298.15 K, from a machine-learned potential, ±2 kJ/mol):

| radical | anion | electron affinity (kJ/mol) |
| --- | --- | --- |
| C=C(C)C1CC[C](C(N)=O)CC1 | C=C(C)C1CC[C-](C(N)=O)CC1 | 136 |
| C=C(C)C1CCC(C([NH])=O)CC1 | C=C(C)C1CCC(C([NH-])=O)CC1 | 281 |
| C=CC1CC[C](C(=O)O)CC1 | C=CC1CC[C-](C(=O)O)CC1 | 159 |
| C=CC1CCC(C([O])=O)CC1 | C=CC1CCC(C(=O)[O-])CC1 | 335 |